**Calculated electron affinities of radicals (gas phase, 298.15 K, ±1.9 kJ/mol)**

radical	anion	electron affinity (kJ/mol)
N#C[CH]OCC1CO1	N#C[CH-]OCC1CO1	139